Tautomeric equilibria (calculated, gas phase, 298.15 K, ±0.02 eV):

tautomer A	tautomer B	ΔH (A to B) (eV)	ΔG (A to B) (eV)
CC1CC(C(F)(F)F)OC1=O	CC1=C(O)OC(C(F)(F)F)C1	0.989	0.951
CC#CC1C(=O)OCC1C1CC1	CC#CC1=C(O)OCC1C1CC1	0.724	0.709